Reaction enthalpies from bond strengths, calculated (isolated molecules, 298.15 K, bond dissociation enthalpies in kcal/mol, ±0.5 kcal/mol):

NC(C(=O)O)C(=O)OCC(=O)O + Cl -> O=C(O)CCl + NC(C(=O)O)C(=O)O; broken C-O in NC(C(=O)O)C(=O)OCC(=O)O 85.5, Cl-H in Cl 103.0; formed C-Cl in O=C(O)CCl 75.9, O-H in NC(C(=O)O)C(=O)O 113.8; ΔH 188.5 - 189.7 = -1.2 kcal/mol

NC(C(=O)O)C(=O)OCCl + O -> OO + NC(C=O)C(=O)OCCl; broken O-C in NC(C(=O)O)C(=O)OCCl 109.7, O-H in O 118.6; formed O-O in OO 50.1, C-H in NC(C=O)C(=O)OCCl 91.2; ΔH 228.3 - 141.3 = 87.0 kcal/mol